**Calculated bonds broken and formed (isolated molecules, 298.15 K, bond dissociation enthalpies in kcal/mol, ±0.5 kcal/mol)**

Cc1cccc(NN)c1 + hydrogen bromide (Br) → NNc1cccc(Br)c1 + methane (C)
Broken: C-C in Cc1cccc(NN)c1 103.0, Br-H in hydrogen bromide (Br) 87.2
Formed: C-Br in NNc1cccc(Br)c1 82.2, C-H in methane (C) 104.7
ΔH = 190.2 - 186.9 = 3.3 kcal/mol